# Computed bond strengths (gas phase, 298.15 K, ±0.5 kcal/mol)

## CSCCCC(N)=O

| bond | radicals formed | bond dissociation enthalpy (kcal/mol) |
| --- | --- | --- |
| N-H | CSCCCC([NH])=O + [H] | 111.4 |
| C-N | CSCCC[C]=O + [NH2] | 99.5 |
| C-H | CSC[CH]CC(N)=O + [H] | 98.5 |
| C-H | CSCC[CH]C(N)=O + [H] | 94.4 |
| C-H | [CH2]SCCCC(N)=O + [H] | 93.5 |
| C-H | CS[CH]CCC(N)=O + [H] | 93.1 |
| C-C | [CH2]CCSC + N[C]=O | 88.8 |
| C-C | [CH2]CSC + [CH2]C(N)=O | 86.7 |
| C-C | [CH2]SC + [CH2]CC(N)=O | 83.2 |
| C-S | C[S] + [CH2]CCC(N)=O | 74.3 |
| C-S | [CH3] + NC(=O)CCC[S] | 73.5 |

## NC(=O)C1CCN1

| bond | radicals formed | bond dissociation enthalpy (kcal/mol) |
| --- | --- | --- |
| N-H | [NH]C(=O)C1CCN1 + [H] | 114.7 |
| C-H | NC(=O)C1[CH]CN1 + [H] | 101.5 |
| C-N | [NH2] + O=[C]C1CCN1 | 100.9 |
| N-H | NC(=O)C1CC[N]1 + [H] | 95.3 |
| C-H | NC(=O)C1C[CH]N1 + [H] | 95.2 |
| C-H | NC(=O)[C]1CCN1 + [H] | 88.1 |
| C-C | N[C]=O + [CH]1CCN1 | 86.9 |

## CC(C)C(C)CCC1CC1

| bond | radicals formed | bond dissociation enthalpy (kcal/mol) |
| --- | --- | --- |
| C-H | CC(C)C(C)CCC1[CH]C1 + [H] | 108.7 |
| C-H | CC(C)C(C)CC[C]1CC1 + [H] | 106.3 |
| C-H | [CH2]C(C)C(C)CCC1CC1 + [H] | 101.6 |
| C-H | [CH2]C(CCC1CC1)C(C)C + [H] | 101.1 |
| C-H | CC(C)C(C)[CH]CC1CC1 + [H] | 98.2 |
| C-C | [CH2]CC(C)C(C)C + [CH]1CC1 | 98.1 |
| C-H | C[C](CCC1CC1)C(C)C + [H] | 96.5 |
| C-H | CC(C)C(C)C[CH]C1CC1 + [H] | 96.2 |
| C-H | C[C](C)C(C)CCC1CC1 + [H] | 95.9 |
| C-C | [CH3] + C[CH]C(C)CCC1CC1 | 87.0 |
| C-C | CC(C)[CH]CCC1CC1 + [CH3] | 86.8 |
| C-C | C[CH]C(C)C + [CH2]CC1CC1 | 86.1 |
| C-C | [CH2]C(C)C(C)C + [CH2]C1CC1 | 85.5 |
| C-C | C[CH]C + C[CH]CCC1CC1 | 84.2 |

## C[Si](C)(C)CN(C=O)CCC#N

| bond | radicals formed | bond dissociation enthalpy (kcal/mol) |
| --- | --- | --- |
| C-C | [CH2]CN(C=O)C[Si](C)(C)C + [C]#N | 121.1 |
| C-H | [CH2][Si](C)(C)CN(C=O)CCC#N + [H] | 101.3 |
| C-H | C[Si](C)(C)CN([CH]CC#N)C=O + [H] | 95.2 |
| C-H | C[Si](C)(C)CN([C]=O)CCC#N + [H] | 94.8 |
| C-H | C[Si](C)(C)CN(C=O)C[CH]C#N + [H] | 94.8 |
| C-Si | [CH3] + C[Si](C)CN(C=O)CCC#N | 92.8 |
| C-N | [CH2][Si](C)(C)C + N#CCC[N]C=O | 91.2 |
| C-N | C[Si](C)(C)C[N]CCC#N + [CH]=O | 88.9 |
| C-H | C[Si](C)(C)[CH]N(C=O)CCC#N + [H] | 88.5 |
| C-N | C[Si](C)(C)C[N]C=O + [CH2]CC#N | 87.4 |
| C-Si | C[Si](C)C + [CH2]N(C=O)CCC#N | 82.3 |
| C-C | [CH2]N(C=O)C[Si](C)(C)C + [CH2]C#N | 75.4 |

## CC(=O)NC1CCOC1

| bond | radicals formed | bond dissociation enthalpy (kcal/mol) |
| --- | --- | --- |
| N-H | CC(=O)[N]C1CCOC1 + [H] | 107.4 |
| C-H | [CH2]C(=O)NC1CCOC1 + [H] | 98.9 |
| C-H | CC(=O)NC1[CH]COC1 + [H] | 98.9 |
| C-N | C[C]=O + [NH]C1CCOC1 | 96.4 |
| C-N | CC([NH])=O + [CH]1CCOC1 | 94.8 |
| C-H | CC(=O)N[C]1CCOC1 + [H] | 94.2 |
| C-H | CC(=O)NC1C[CH]OC1 + [H] | 93.9 |
| C-H | CC(=O)NC1[CH]OCC1 + [H] | 93.5 |
| C-C | [CH3] + O=[C]NC1CCOC1 | 88.4 |

## C=CCOC(C=C)c1cccs1

| bond | radicals formed | bond dissociation enthalpy (kcal/mol) |
| --- | --- | --- |
| C-H | C=CCOC(C=C)c1cc[c]s1 + [H] | 117.4 |
| C-H | C=CCOC(C=C)c1[c]ccs1 + [H] | 115.5 |
| C-H | C=CCOC(C=C)c1c[c]cs1 + [H] | 115.4 |
| C-H | [CH]=CC(OCC=C)c1cccs1 + [H] | 111.8 |
| C-H | [CH]=CCOC(C=C)c1cccs1 + [H] | 111.6 |
| C-H | C=[C]C(OCC=C)c1cccs1 + [H] | 109.6 |
| C-H | C=[C]COC(C=C)c1cccs1 + [H] | 109.2 |
| C-C | [CH]=C + [CH2]OC(C=C)c1cccs1 | 98.3 |
| C-C | C=C[CH]OCC=C + [c]1cccs1 | 89.7 |
| C-C | C=CCO[CH]c1cccs1 + [CH]=C | 85.1 |
| C-H | C=C[CH]OC(C=C)c1cccs1 + [H] | 81.5 |
| C-H | C=CCO[C](C=C)c1cccs1 + [H] | 78.0 |
| C-O | [CH2]C=C + C=CC([O])c1cccs1 | 73.1 |
| C-O | C=CC[O] + C=C[CH]c1cccs1 | 64.8 |